## Computed electron affinities of radicals (isolated molecules, 298.15 K, from a machine-learned potential, ±0.5 kcal/mol)

radical: anion | electron affinity (kcal/mol)
C=C(C[NH])COC=CC1CCC1: C=C(C[NH-])COC=CC1CCC1 | 25.6
C=C(C[NH])COC=CBr: C=C(C[NH-])COC=CBr | 34.0
C=C(C[NH])COC=CC(C)=O: C=C(C[NH-])COC=CC(C)=O | 34.6
C=C(CN)COC=C[CH]C(=O)O: C=C(CN)COC=C[CH-]C(=O)O | 38.7
[CH2]C(=O)C=COCC(=C)CN: C=C(CN)COC=CC([CH2-])=O | 46.6
C=C(CCl)COC=CC[O]: C=C(CCl)COC=CC[O-] | 47.2
C=C(CC[O])COC=Cc1ccc(F)cc1: C=C(CC[O-])COC=Cc1ccc(F)cc1 | 60.5
C=C(CN)COC=CCC([O])=O: C=C(CN)COC=CCC(=O)[O-] | 85.1